Calculated forces (nN, ±0.014) and positions (pm), distorted molecules. Atoms in the order of the SMILES, hydrogens last

## COCC[C@@H](OC(C)=O)c1ccc([N+](=O)[O-])cc1

Energy above the relaxed shape: 109 zJ

{"atoms": ["C", "O", "C", "C", "C", "O", "C", "C", "O", "C", "C", "C", "C", "N", "O", "O", "C", "C", "H", "H", "H", "H", "H", "H", "H", "H", "H", "H", "H", "H", "H", "H", "H"],
 "forces": [[0.006, -0.066, -0.004], [0.011, 0.049, -0.011], [-0.019, -0.047, 0.004], [-0.011, 0.054, -0.019], [0.044, -0.113, -0.021], [-0.054, -0.022, 0.038], [0.077, -0.033, -0.013], [0.024, -0.009, -0.016], [-0.051, 0.043, -0.004], [0.755, 0.214, 0.021], [3.989, -0.388, 0.045], [-15.008, 10.134, -0.903], [1.771, -3.706, 0.292], [-0.131, 0.499, -0.052], [0.095, -0.02, 0.011], [0.127, 0.142, -0.004], [0.129, -0.637, 0.061], [-0.099, -0.068, -0.001], [-0.002, 0.031, -0.005], [-0.014, 0.014, 0.02], [-0.006, 0.005, -0.005], [0.0, 0.005, -0.005], [0.01, 0.01, 0.009], [0.015, -0.025, 0.003], [-0.003, -0.023, 0.014], [0.016, 0.013, 0.007], [-0.005, 0.001, -0.012], [-0.023, -0.004, 0.004], [0.002, 0.019, 0.013], [-0.334, -0.106, 0.0], [8.602, -5.922, 0.53], [0.1, -0.063, -0.001], [-0.015, 0.017, -0.001]],
 "positions": [[-358.9, -231.8, -99.6], [-226.2, -184.3, -102.3], [-221.4, -50.7, -148.3], [-80.2, 2.4, -133.8], [-39.1, 36.3, 9.2], [-36.8, -82.7, 89.3], [-150.0, -112.2, 156.7], [-138.6, -246.6, 221.5], [-245.7, -39.5, 162.6], [98.8, 96.3, 12.3], [212.2, 15.4, 19.3], [349.7, 64.5, 16.6], [350.4, 209.4, 5.4], [484.3, 269.4, 1.5], [580.3, 194.1, 7.3], [491.5, 391.0, -7.5], [239.7, 292.4, -1.5], [113.7, 234.6, 2.2], [-355.7, -335.6, -67.2], [-419.5, -173.7, -29.6], [-404.5, -227.0, -198.9], [-291.4, 10.9, -90.8], [-251.7, -47.4, -253.7], [-9.6, -69.8, -175.2], [-71.3, 94.0, -192.8], [-110.9, 105.7, 52.8], [-42.8, -256.4, 272.1], [-220.3, -260.4, 291.3], [-143.3, -322.2, 143.2], [200.8, -91.5, 28.2], [428.2, 11.1, 21.4], [253.3, 399.2, -8.7], [25.9, 297.7, -2.0]]}

## Nc1ccc([SiH3])o1

Energy above the relaxed shape: 128 zJ

{"atoms": ["N", "C", "C", "C", "C", "Si", "O", "H", "H", "H", "H", "H", "H", "H"],
 "forces": [[-1.059, -2.48, 4.299], [-0.855, 6.931, -0.655], [0.453, -3.888, 0.978], [-1.93, -5.429, -0.352], [1.63, -0.082, -8.331], [-1.971, -0.665, 0.584], [0.787, 2.571, 5.521], [0.85, 0.114, -1.217], [-0.223, 0.912, -2.864], [-0.208, -0.193, -0.036], [0.929, 2.09, 1.129], [1.099, -1.195, 0.766], [-0.023, 1.037, 0.338], [0.522, 0.278, -0.157]],
 "positions": [[-77.6, 111.5, 234.3], [-45.2, 18.8, 135.5], [-70.3, -107.2, 109.6], [-16.8, -130.1, -21.3], [25.2, -12.7, -64.5], [92.0, 34.2, -237.9], [-4.4, 82.8, 18.2], [-20.2, 192.3, 249.3], [-83.3, 66.3, 330.0], [-103.2, -180.1, 181.1], [-28.1, -226.6, -78.0], [-1.9, 134.4, -308.7], [99.8, -97.1, -312.5], [223.9, 93.7, -222.9]]}